## Electron affinities of radicals, computed (gas phase, 298.15 K, machine-learned potential, ±1.8 kJ/mol)

radical: anion, electron affinity (kJ/mol)
- [O]C(=O)C1CS1: O=C([O-])C1CS1, 360.6
- O=C(O)[C]1CS1: O=C(O)[C-]1CS1, 180.8
- [O]C(=O)CC1CS1: O=C([O-])CC1CS1, 357.6
- O=C[C]1CS1: O=C[C-]1CS1, 175.2
- [O]B(O)C1CS1: [O-]B(O)C1CS1, 316.9
- [O]CCC1CS1: [O-]CCC1CS1, 207.7
- [C]#CCC1CSCS1: [C-]#CCC1CSCS1, 311.0